Bonds broken and formed, calculated (isolated molecules, 298.15 K, bond dissociation enthalpies in kcal/mol, ±0.5 kcal/mol)

CC1CCC(=O)O1 + BrBr -> O=C1CCC(Br)O1 + CBr; broken C-C in CC1CCC(=O)O1 90.0, Br-Br in BrBr 46.0; formed C-Br in O=C1CCC(Br)O1 68.8, C-Br in CBr 70.2; ΔH 136.0 - 139.0 = -3.0 kcal/mol

O=C(O)N(c1ccc([N+](=O)[O-])cc1)C(F)(F)F + ClCl -> Cl + O=C(O)N(c1ccc([N+](=O)[O-])cc1Cl)C(F)(F)F; broken H-C in O=C(O)N(c1ccc([N+](=O)[O-])cc1)C(F)(F)F 115.4, Cl-Cl in ClCl 57.8; formed H-Cl in Cl 103.0, C-Cl in O=C(O)N(c1ccc([N+](=O)[O-])cc1Cl)C(F)(F)F 97.3; ΔH 173.2 - 200.3 = -27.1 kcal/mol

COC(=O)c1nc(SC)c[nH]1 + ClCl -> Cl + CSc1c[nH]c(C(=O)OCCl)n1; broken H-C in COC(=O)c1nc(SC)c[nH]1 99.4, Cl-Cl in ClCl 57.8; formed H-Cl in Cl 103.0, C-Cl in CSc1c[nH]c(C(=O)OCCl)n1 81.9; ΔH 157.2 - 184.9 = -27.7 kcal/mol

COC(=O)OCC(F)(F)F + Br -> O=C(OCBr)OCC(F)(F)F + [H][H]; broken C-H in COC(=O)OCC(F)(F)F 100.4, Br-H in Br 87.2; formed C-Br in O=C(OCBr)OCC(F)(F)F 68.3, H-H in [H][H] 104.1; ΔH 187.6 - 172.4 = 15.2 kcal/mol